# Isomers, calculated (gas phase, 298.15 K)

## C10H13NO (±0.02 eV)

isomer: relative enthalpy (eV)
CCCc1cccc(C(N)=O)c1: 0.042
C=CCc1ncccc1CCO: 1.647
Cc1ccc(N2CCCO2)cc1: 2.674
C=C[C@H](N/C=C\C#CC)C(C)=O: 3.550
CC(C)c1cccc(C(N)=O)c1: 0.000
Nc1cc(C2CC2)oc1C1CC1: 3.124

## C7H14ClN (±0.008 eV)

CC(C)(C)[C@H]1N[C@@H]1CCl: 0.000
CC(C)(C)[C@H]1N[C@H]1CCl: 0.095

## C14H20ClN7 (±0.014 eV)

C[C@]12CCCC[C@]1(CN(C#N)c1nccnn1)NCN[C@H]2Cl: 0.000
C[C@]12CCCC[C@]1(CN(C#N)c1nccnn1)NCN[C@@H]2Cl: 0.197
C[C@]12CCCC[C@@]1(CN(C#N)c1nccnn1)NCN[C@H]2Cl: 0.127
C[C@]12CCCC[C@@]1(CN(C#N)c1nccnn1)NCN[C@@H]2Cl: 0.044

## C8H13F2N (±0.009 eV)

CN(C)/C=C/[C@H]1C[C@@H]1C(F)F: 0.000
CN(C)/C=C\[C@H]1C[C@H]1C(F)F: 0.164
CN(C)/C=C\[C@H]1C[C@@H]1C(F)F: 0.172
CN(C)/C=C/[C@H]1C[C@H]1C(F)F: 0.010